A relaxed molecule: computed positions (bohr); atoms in the order of the SMILES, hydrogens last

5
C2HClO
O 3.595 -0.681 -0.960
C 1.518 -0.382 -0.323
C -0.836 -0.045 0.404
Cl -2.606 2.337 -0.942
H -1.671 -1.231 1.824

Bonds of each atom but hydrogen, with their lengths:
O1: C2 2.193
C2: O1 2.193, C3 2.487
C3: C2 2.487, Cl4 3.259, H5 2.030
Cl4: C3 3.259

Double bonds: O1=C2, C2=C3

SMILES: O=C=CCl